Geometry and vibrations (calculated, isolated molecules, Å, at the energy minimum)

**O=[N+]([O-])c1cc(C2CCC2)no1, C7H8N2O3**

Vibrational wavenumbers, cm⁻¹: 40, 67, 86, 98, 176, 208, 257, 357, 411, 453, 520, 582, 602, 700, 717, 761, 793, 826, 845, 867, 920, 935, 942, 958, 989, 1011, 1034, 1046, 1125, 1140, 1211, 1247, 1260, 1262, 1276, 1287, 1308, 1350, 1388, 1464, 1485, 1493, 1506, 1522, 1603, 1647, 3063, 3066, 3077, 3095, 3128, 3131, 3144, 3294
Zero-point energy: 399.4 kJ/mol
Entropy at 298.15 K (vibrations below 60 cm^-1 counted as 60): 424.0 J/(mol K)
Rotational constants (GHz): 2.626, 0.473, 0.427

20
O=[N+]([O-])c1cc(C2CCC2)no1
O -2.126 3.670 0.243
N -2.782 2.745 -0.215
O -3.938 2.789 -0.593
C -2.094 1.480 -0.306
C -0.826 1.158 0.024
C -0.771 -0.227 -0.306
C 0.373 -1.158 -0.169
C 1.735 -0.758 -0.789
C 2.427 -1.391 0.437
C 1.091 -1.257 1.200
N -1.920 -0.649 -0.784
O -2.780 0.450 -0.788
H -0.070 1.804 0.430
H 0.067 -2.144 -0.516
H 1.855 0.326 -0.796
H 1.965 -1.148 -1.777
H 3.296 -0.883 0.846
H 2.675 -2.434 0.256
H 1.035 -0.311 1.738
H 0.787 -2.063 1.863

**C#CCC=N, C4H5N**

Vibrational wavenumbers, cm⁻¹: 156, 162, 321, 396, 650, 666, 668, 686, 864, 985, 1007, 1140, 1233, 1239, 1355, 1429, 1464, 1699, 2181, 3042, 3078, 3109, 3415, 3462
Zero-point energy: 205.8 kJ/mol
Entropy at 298.15 K (vibrations below 60 cm^-1 counted as 60): 306.5 J/(mol K)
Rotational constants (GHz): 11.581, 3.725, 2.868

10
C#CCC=N
C -1.099 0.306 -1.838
C -0.179 0.148 -1.076
C 0.883 -0.046 -0.098
C 0.373 -0.197 1.320
N -0.829 -0.161 1.716
H -1.893 0.446 -2.529
H 1.577 0.797 -0.128
H 1.469 -0.931 -0.352
H 1.151 -0.353 2.065
H -1.455 -0.010 0.921